Effects of one substituent (computed, gas phase, 298.15 K, ±2 kJ/mol)

Bond dissociation enthalpy

| substituent | molecule | product | bond dissociation enthalpy (kJ/mol) |
| --- | --- | --- | --- |
| methylsulfinyl | CS(=O)CSC(=O)C[Si](C)(C)C | CS(=O)CSC(=O)[CH][Si](C)(C)C + [H] | 402 |
| chloro | C[Si](C)(C)CC(=O)SCCl | C[Si](C)(C)[CH]C(=O)SCCl + [H] | 402 |
| cyano | C[Si](C)(C)CC(=O)SCC#N | C[Si](C)(C)[CH]C(=O)SCC#N + [H] | 403 |
| 4-pyridyl | C[Si](C)(C)CC(=O)SCc1ccncc1 | C[Si](C)(C)[CH]C(=O)SCc1ccncc1 + [H] | 404 |
| 4-methoxyphenyl | COc1ccc(CSC(=O)C[Si](C)(C)C)cc1 | COc1ccc(CSC(=O)[CH][Si](C)(C)C)cc1 + [H] | 405 |

Proton affinity

| substituent | molecule | product | proton affinity (kJ/mol) |
| --- | --- | --- | --- |
| nitro | CC(=O)OC(N)C(=O)NC[N+](=O)[O-] | CC(=O)OC(N)C(=[OH+])NC[N+](=O)[O-] | 869 |
| carbamoyl | CC(=O)OC(N)C(=O)NCC(N)=O | CC(=O)OC(N)C(=[OH+])NCC(N)=O | 918 |
| acetoxy | CC(=O)OCNC(=O)C(N)OC(C)=O | CC(=O)OCNC(=[OH+])C(N)OC(C)=O | 919 |
| cyclopropyl | CC(=O)OC(N)C(=O)NCC1CC1 | CC(=O)OC(N)C(=[OH+])NCC1CC1 | 935 |
| tert-butyl | CC(=O)OC(N)C(=O)NCC(C)(C)C | CC(=O)OC(N)C(=[OH+])NCC(C)(C)C | 937 |

| substituent | molecule | product | proton affinity (kJ/mol) |
| --- | --- | --- | --- |
| mercapto | CC(S)NC(=O)c1ccccc1 | CC(S)NC(=[OH+])c1ccccc1 | 899 |
| acetyl | CC(=O)C(C)NC(=O)c1ccccc1 | CC(=O)C(C)NC(=[OH+])c1ccccc1 | 919 |
| methoxycarbonyl | COC(=O)C(C)NC(=O)c1ccccc1 | COC(=O)C(C)NC(=[OH+])c1ccccc1 | 929 |
| carbamoyl | CC(NC(=O)c1ccccc1)C(N)=O | CC(NC(=[OH+])c1ccccc1)C(N)=O | 937 |
| amino | CC(N)NC(=O)c1ccccc1 | CC(N)NC(=[OH+])c1ccccc1 | 946 |